Calculated bond dissociation enthalpies (isolated molecules, 298.15 K, some bonds left out, ±3 kJ/mol)

OCC1CCCSC1CSc1cccc2ccc3ccccc3c12

bond: radicals formed, bond dissociation enthalpy (kJ/mol)
C-S: [CH2]C1SCCCC1CO + [S]c1cccc2ccc3ccccc3c12, 284.9
C-C: OCC1[CH]SCCC1 + [CH2]Sc1cccc2ccc3ccccc3c12, 322.9
C-S: OCC1CCCSC1C[S] + [c]1cccc2ccc3ccccc3c12, 342.4
C-C: [CH2]O + [CH]1CCCSC1CSc1cccc2ccc3ccccc3c12, 352.3
C-H: OCC1CCCS[C]1CSc1cccc2ccc3ccccc3c12 + [H], 375.2
C-H: OCC1CCCSC1[CH]Sc1cccc2ccc3ccccc3c12 + [H], 379.9
C-H: OCC1CC[CH]SC1CSc1cccc2ccc3ccccc3c12 + [H], 390.3
C-O: [OH] + [CH2]C1CCCSC1CSc1cccc2ccc3ccccc3c12, 393.9
C-H: OC[C]1CCCSC1CSc1cccc2ccc3ccccc3c12 + [H], 397.5
C-H: O[CH]C1CCCSC1CSc1cccc2ccc3ccccc3c12 + [H], 400.7
C-H: OCC1C[CH]CSC1CSc1cccc2ccc3ccccc3c12 + [H], 409.6
C-H: OCC1[CH]CCSC1CSc1cccc2ccc3ccccc3c12 + [H], 415.7
O-H: [O]CC1CCCSC1CSc1cccc2ccc3ccccc3c12 + [H], 436.5
C-H: OCC1CCCSC1CSc1cccc2ccc3ccc[c]c3c12 + [H], 441.7
C-H: OCC1CCCSC1CSc1[c]ccc2ccc3ccccc3c12 + [H], 470.9
C-H: OCC1CCCSC1CSc1cccc2ccc3cc[c]cc3c12 + [H], 471.8
C-H: OCC1CCCSC1CSc1cccc2ccc3c[c]ccc3c12 + [H], 472.6
C-H: OCC1CCCSC1CSc1c[c]cc2ccc3ccccc3c12 + [H], 472.7
C-H: OCC1CCCSC1CSc1cccc2ccc3[c]cccc3c12 + [H], 472.7
C-H: OCC1CCCSC1CSc1cccc2[c]cc3ccccc3c12 + [H], 472.8
C-H: OCC1CCCSC1CSc1cc[c]c2ccc3ccccc3c12 + [H], 473.6
C-H: OCC1CCCSC1CSc1cccc2c[c]c3ccccc3c12 + [H], 473.6

OCC1CCOC(Br)C1

C-Br: OCC1C[CH]OCC1 + [Br], 288.1
C-C: [CH2]O + BrC1C[CH]CCO1, 353.2
C-O: [OH] + [CH2]C1CCOC(Br)C1, 384.9
C-H: O[CH]C1CCOC(Br)C1 + [H], 391.6
C-H: OC[C]1CCOC(Br)C1 + [H], 394.4
C-H: OCC1CCO[C](Br)C1 + [H], 399.8
C-H: OCC1[CH]COC(Br)C1 + [H], 410.4
C-H: OCC1C[CH]OC(Br)C1 + [H], 410.6
O-H: [O]CC1CCOC(Br)C1 + [H], 428.2